## Bond dissociation enthalpies (computed, isolated molecules, 298.15 K, some bonds left out, machine-learned potential, ±1.8 kJ/mol)

### O=C=C(S)Cc1ccc([N+](=O)[O-])cc1

bond: radicals formed; bond dissociation enthalpy (kJ/mol)
C-C: O=C=[C]S + [CH2]c1ccc([N+](=O)[O-])cc1; 281
S-H: O=C=C([S])Cc1ccc([N+](=O)[O-])cc1 + hydrogen atom, [H]; 302
C-S: O=C=[C]Cc1ccc([N+](=O)[O-])cc1 + sulfanyl radical, [SH]; 323
C-H: O=C=C(S)[CH]c1ccc([N+](=O)[O-])cc1 + hydrogen atom, [H]; 339
C-C: [CH2]C(S)=C=O + O=[N+]([O-])c1cc[c]cc1; 391
C-H: O=C=C(S)Cc1[c]cc([N+](=O)[O-])cc1 + hydrogen atom, [H]; 475
C-H: O=C=C(S)Cc1c[c]c([N+](=O)[O-])cc1 + hydrogen atom, [H]; 483

### O=C=CCBr

C-Br: [CH2]C=C=O + bromine atom, [Br]; 248
C-H: O=C=C[CH]Br + hydrogen atom, [H]; 376
C-C: [CH]=C=O + [CH2]Br; 384
C-H: O=C=[C]CBr + hydrogen atom, [H]; 430

### O=C=CCC(F)F

C-C: [CH2]C=C=O + F[CH]F; 353
C-H: O=C=C[CH]C(F)F + hydrogen atom, [H]; 377
C-C: [CH]=C=O + [CH2]C(F)F; 394
C-H: O=C=CC[C](F)F + hydrogen atom, [H]; 426
C-H: O=C=[C]CC(F)F + hydrogen atom, [H]; 429
C-F: O=C=CC[CH]F + fluorine atom, [F]; 509

### O=C=CCC1CC1

C-C: [CH2]C=C=O + [CH]1CC1; 365
C-H: O=C=C[CH]C1CC1 + hydrogen atom, [H]; 368
C-C: [CH]=C=O + [CH2]C1CC1; 374
C-H: O=C=[C]CC1CC1 + hydrogen atom, [H]; 424
C-H: O=C=CC[C]1CC1 + hydrogen atom, [H]; 446
C-H: O=C=CCC1[CH]C1 + hydrogen atom, [H]; 456

### O=C=CCC1CO1

C-C: [CH2]C=C=O + [CH]1CO1; 355
C-H: O=C=C[CH]C1CO1 + hydrogen atom, [H]; 365
C-C: [CH]=C=O + [CH2]C1CO1; 377
C-H: O=C=[C]CC1CO1 + hydrogen atom, [H]; 426
C-H: O=C=CC[C]1CO1 + hydrogen atom, [H]; 429
C-H: O=C=CCC1[CH]O1 + hydrogen atom, [H]; 436

### O=C=CCCC(=O)O

C-C: [CH2]C=C=O + [CH2]C(=O)O; 315
C-H: O=C=C[CH]CC(=O)O + hydrogen atom, [H]; 375
C-C: [CH]=C=O + [CH2]CC(=O)O; 387
C-C: [CH2]CC=C=O + O=[C]O; 393
C-H: O=C=CC[CH]C(=O)O + hydrogen atom, [H]; 398
C-H: O=C=[C]CCC(=O)O + hydrogen atom, [H]; 427
C-O: O=[C]CCC=C=O + hydroxyl radical, [OH]; 460
O-H: [O]C(=O)CCC=C=O + hydrogen atom, [H]; 462

### O=C=CCCCO

C-C: [CH2]C=C=O + [CH2]CO; 327
C-C: [CH2]CC=C=O + [CH2]O; 363
C-H: O=C=C[CH]CCO + hydrogen atom, [H]; 371
C-C: [CH]=C=O + [CH2]CCO; 385
C-O: [CH2]CCC=C=O + hydroxyl radical, [OH]; 394
C-H: O=C=CCC[CH]O + hydrogen atom, [H]; 396
C-H: O=C=CC[CH]CO + hydrogen atom, [H]; 418
C-H: O=C=[C]CCCO + hydrogen atom, [H]; 419
O-H: [O]CCCC=C=O + hydrogen atom, [H]; 437

### O=C=CCCF

C-C: [CH2]C=C=O + [CH2]F; 337
C-H: O=C=C[CH]CF + hydrogen atom, [H]; 373
C-C: [CH]=C=O + [CH2]CF; 388
C-H: O=C=CC[CH]F + hydrogen atom, [H]; 418
C-H: O=C=[C]CCF + hydrogen atom, [H]; 426
C-F: [CH2]CC=C=O + fluorine atom, [F]; 474